**Calculated reaction enthalpies from bond strengths (gas phase, 298.15 K, bond dissociation enthalpies in kJ/mol, ±2 kJ/mol)**

CN(C)c1cc(-c2ccccc2)[nH]n1 + O -> Oc1ccccc1 + CN(C)c1cc[nH]n1: ΔH 57.1 kJ/mol
  broken: C-C in CN(C)c1cc(-c2ccccc2)[nH]n1 524.0, O-H in O 496.4
  formed: C-O in Oc1ccccc1 465.9, C-H in CN(C)c1cc[nH]n1 497.4

O=C(F)CCO + O -> O=C(F)CO + CO: ΔH 75.2 kJ/mol
  broken: C-C in O=C(F)CCO 353.7, O-H in O 496.4
  formed: C-O in O=C(F)CO 373.3, C-H in CO 401.6

CC(=O)OCCOS(C)(=O)=O + OO -> CC(=O)OCCOO + CS(=O)(=O)O: ΔH -27.8 kJ/mol
  broken: O-S in CC(=O)OCCOS(C)(=O)=O 344.4, O-O in OO 209.5
  formed: O-O in CC(=O)OCCOO 203.4, S-O in CS(=O)(=O)O 378.3